Isomers, computed (gas phase, 298.15 K, from a machine-learned potential, ±0.013 eV)

C15H18BrF3N3OP:

{"isomer": "C[P@@](CBr)[C@@H](O[C@@H]1CC[C@@]1(C)C(F)(F)F)c1cccc2nn[nH]c12", "enthalpy_above_the_lowest_of_these_ev": 0.000}
{"isomer": "C[P@@](CBr)[C@@H](O[C@H]1CC[C@]1(C)C(F)(F)F)c1cccc2nn[nH]c12", "enthalpy_above_the_lowest_of_these_ev": 0.052}
{"isomer": "C[P@@](CBr)[C@@H](O[C@@H]1CC[C@]1(C)C(F)(F)F)c1cccc2nn[nH]c12", "enthalpy_above_the_lowest_of_these_ev": 0.070}
{"isomer": "C[P@@](CBr)[C@@H](O[C@H]1CC[C@@]1(C)C(F)(F)F)c1cccc2nn[nH]c12", "enthalpy_above_the_lowest_of_these_ev": 0.079}

C12H14N2O:

{"isomer": "CN(/C=C/CO)Cc1ccc(C#N)cc1", "enthalpy_above_the_lowest_of_these_ev": 0.000}
{"isomer": "CN(/C=C\\CO)Cc1ccc(C#N)cc1", "enthalpy_above_the_lowest_of_these_ev": 0.129}